## Vibrations of CN(C)CCCCC(N)=O, C7H16N2O (calculated, isolated molecules, harmonic)

Frequencies (harmonic, cm-1): 49, 80, 94, 113, 151, 190, 256, 258, 306, 315, 383, 414, 439, 449, 501, 516, 557, 702, 761, 765, 815, 846, 883, 968, 974, 1018, 1060, 1066, 1090, 1118, 1123, 1151, 1178, 1191, 1215, 1254, 1294, 1315, 1326, 1334, 1380, 1390, 1413, 1416, 1445, 1471, 1488, 1489, 1494, 1497, 1501, 1509, 1513, 1520, 1649, 1763, 2948, 2958, 2962, 3033, 3044, 3059, 3060, 3079, 3082, 3084, 3092, 3119, 3125, 3130, 3442, 3669
Zero-point energy: 6.406 eV
Entropy at 298.15 K (vibrations below 60 cm^-1 counted as 60): 438.2 J/(mol K)
Rotational constants (GHz): 1.949, 0.847, 0.725